Bond dissociation enthalpies (computed, gas phase, 298.15 K, ±2 kJ/mol)

NCc1cc(O)nnn1:

bond: radicals formed; bond dissociation enthalpy (kJ/mol)
C-H: N[CH]c1cc(O)nnn1 + [H]; 317.6
C-N: [NH2] + [CH2]c1cc(O)nnn1; 320.3
O-H: NCc1cc([O])nnn1 + [H]; 398.9
C-C: [CH2]N + Oc1c[c]nnn1; 399.5
N-H: [NH]Cc1cc(O)nnn1 + [H]; 417.7
C-H: NCc1[c]c(O)nnn1 + [H]; 474.5
C-O: NCc1c[c]nnn1 + [OH]; 484.3

OCC(CCl)CCCl:

C-Cl: [CH2]C(CO)CCCl + [Cl]; 357.6
C-C: [CH2]O + ClC[CH]CCCl; 357.7
C-Cl: [CH2]CC(CO)CCl + [Cl]; 358.0
C-C: OC[CH]CCl + [CH2]CCl; 371.8
C-C: OC[CH]CCCl + [CH2]Cl; 372.2
C-C: [CH2]C(CO)CCl + [CH2]Cl; 374.5
C-O: [OH] + [CH2]C(CCl)CCCl; 398.9
C-H: O[CH]C(CCl)CCCl + [H]; 399.8
C-H: OC[C](CCl)CCCl + [H]; 407.7
C-H: OCC(CCl)C[CH]Cl + [H]; 408.0
C-H: OCC([CH]Cl)CCCl + [H]; 409.7
C-H: OCC([CH]CCl)CCl + [H]; 411.9
O-H: [O]CC(CCl)CCCl + [H]; 440.2

O=S(=O)(NCS)c1cccc(S)c1:

C-S: [CH2]NS(=O)(=O)c1cccc(S)c1 + [SH]; 290.0
N-S: O=[S](=O)c1cccc(S)c1 + [NH]CS; 304.5
S-H: O=S(=O)(NCS)c1cccc([S])c1 + [H]; 342.3
C-N: [NH]S(=O)(=O)c1cccc(S)c1 + [CH2]S; 355.7
C-S: O=[S](=O)NCS + Sc1c[c]ccc1; 356.0
C-S: O=S(=O)(NCS)c1c[c]ccc1 + [SH]; 365.3
S-H: O=S(=O)(NC[S])c1cccc(S)c1 + [H]; 367.3
C-H: O=S(=O)(N[CH]S)c1cccc(S)c1 + [H]; 384.2
N-H: O=S(=O)([N]CS)c1cccc(S)c1 + [H]; 430.0
C-H: O=S(=O)(NCS)c1c[c]cc(S)c1 + [H]; 474.0
C-H: O=S(=O)(NCS)c1cc[c]c(S)c1 + [H]; 474.5
C-H: O=S(=O)(NCS)c1[c]c(S)ccc1 + [H]; 478.3
C-H: O=S(=O)(NCS)c1[c]ccc(S)c1 + [H]; 481.0